Conformers (calculated, gas phase, atoms numbered as in the SMILES, hydrogens last, ±0.1 kcal/mol):

C[C@H](OCc1ncc[nH]1)[C@@H]1CC[C@@H]2CC[C@@H]2CC1:

| conformer | shape | relative energy (kcal/mol) |
| --- | --- | --- |
| 1 | C1-C2-O3-C4 80°; C2-O3-C4-C5 171°; O3-C4-C5-N6 173°; C1-C2-C10-C11 -48° | 0.00 |
| 2 | C1-C2-O3-C4 86°; C2-O3-C4-C5 -175°; O3-C4-C5-N6 -167°; C1-C2-C10-C11 -50° | 1.07 |
| 3 | C1-C2-O3-C4 76°; C2-O3-C4-C5 174°; O3-C4-C5-N6 174°; C1-C2-C10-C11 -173° | 1.35 |
| 4 | C1-C2-O3-C4 66°; C2-O3-C4-C5 -98°; O3-C4-C5-N6 155°; C1-C2-C10-C11 -51° | 1.52 |
| 5 | C1-C2-O3-C4 86°; C2-O3-C4-C5 -173°; O3-C4-C5-N6 -164°; C1-C2-C10-C11 -55° | 2.03 |

C[C@H](O/N=C\OC(=O)c1nn[nH]n1)[N+](=O)[O-]:

| conformer | shape | relative energy (kcal/mol) |
| --- | --- | --- |
| 1 | C1-C2-O3-N4 170°; C2-O3-N4-C5 171°; N4-C5-O6-C7 180°; C5-O6-C7-O8 -1°; O6-C7-C9-N10 1° | 0.00 |
| 2 | C1-C2-O3-N4 169°; C2-O3-N4-C5 169°; N4-C5-O6-C7 -179°; C5-O6-C7-O8 -1°; O6-C7-C9-N10 180° | 0.04 |
| 3 | C1-C2-O3-N4 -44°; C2-O3-N4-C5 -169°; N4-C5-O6-C7 180°; C5-O6-C7-O8 1°; O6-C7-C9-N10 -180° | 2.17 |

C[C@H](ON[C@]1([N+](=O)[O-])CO1)[P@@](C)CB(O)O:

| conformer | shape | relative energy (kcal/mol) |
| --- | --- | --- |
| 1 | C1-C2-O3-N4 77°; C2-O3-N4-C5 -164°; O3-N4-C5-N6 180°; N4-C5-N6-O7 -145°; C1-C2-P11-C12 74° | 0.00 |
| 2 | C1-C2-O3-N4 72°; C2-O3-N4-C5 112°; O3-N4-C5-N6 59°; N4-C5-N6-O7 34°; C1-C2-P11-C12 75° | 1.52 |
| 3 | C1-C2-O3-N4 76°; C2-O3-N4-C5 117°; O3-N4-C5-N6 61°; N4-C5-N6-O7 -151°; C1-C2-P11-C12 74° | 3.09 |
| 4 | C1-C2-O3-N4 71°; C2-O3-N4-C5 133°; O3-N4-C5-N6 -73°; N4-C5-N6-O7 -14°; C1-C2-P11-C12 -173° | 5.79 |